Acidities (computed, isolated molecules, 298.15 K, ±1.9 kJ/mol)

OB(O)C1C=COC1

ion formed: atom | deprotonation enthalpy (kJ/mol)
[O-]B(O)C1C=COC1: O | 1473

OCC1C=COC1

[O-]CC1C=COC1: O | 1556

OCCC1C=COC1

[O-]CCC1C=COC1: O | 1548

C#CC1CCOCC1

[C-]#CC1CCOCC1: C | 1574

CC(=O)NC1CCOCC1

CC(=O)[N-]C1CCOCC1: N | 1489
[CH2-]C(=O)NC1CCOCC1: C | 1564